Geometry, computed (isolated molecules, Å, at the energy minimum)

26
C10H12N2O2
H 0.1147 -1.3782 -1.9522
C -1.6771 1.0869 0.9486
H -4.6972 2.4622 0.6611
O 2.2032 -1.6056 0.2783
C -1.4491 1.1014 2.3225
C -0.7848 0.4212 0.1101
H -0.9784 0.4503 -0.9523
H 1.0615 0.0977 -2.0448
C 0.3135 -0.2488 0.6388
C 1.2859 -0.9870 -0.2272
C 1.0933 -0.9461 -1.7255
C 2.1897 -1.6794 -2.4749
H 2.2140 -2.7220 -2.1422
H -0.1677 0.4633 3.9208
H 3.8096 -1.1587 -1.3714
H 1.9402 -1.6771 -3.5354
H 4.1508 -1.3589 -2.9475
N 3.4643 -0.9866 -2.3064
H -3.9986 1.6444 1.9964
C 0.5274 -0.2384 2.0198
H 1.3874 -0.7619 2.4118
C -0.3452 0.4401 2.8554
C -2.8371 1.7761 0.3002
H -2.1054 1.6514 2.9829
N -3.8741 2.1148 1.1205
O -2.8408 2.0386 -0.8873
SMILES: NCCC(=O)c1cccc(C(N)=O)c1

24
C10H11NO2
H 1.5787 -3.2084 -3.3581
C -0.2513 0.6636 2.7086
C -1.2776 1.1308 0.1654
O -3.6524 3.1163 1.9962
C -1.3618 1.4756 2.5541
C -1.8754 1.7096 1.2751
H 1.4707 -1.9563 -0.0683
H 3.1014 -2.2447 -1.9162
H 2.3597 -0.9007 -2.7831
H 0.3843 -2.1872 -2.9463
H -1.8478 1.9367 3.4023
H -3.3912 2.6971 0.0443
C 2.1613 -1.7209 -2.0860
O -0.0365 -0.0677 -2.0041
H 1.2172 -0.5473 1.7279
H 2.4721 -0.5306 -0.3081
H 0.1520 0.4760 3.6931
C 1.6900 -1.1438 -0.7645
C -3.0629 2.5732 1.0908
N 1.1871 -2.6864 -2.5866
C -0.1563 0.3122 0.3143
C 0.3512 0.0843 1.5920
C 0.4548 -0.2854 -0.9132
H -1.6672 1.3038 -0.8296
SMILES: NCCC(=O)c1cccc(C=O)c1